Computed bond lengths and angles (isolated molecules, atoms numbered as in the SMILES, hydrogens last):

O[C@H]([C@H]1CCCCCN1)[C@]12CCCC[C@H]1NCC2

bond: length (Å)
O1-C2: 1.426
C2-C3: 1.548
C3-C4: 1.535
C4-C5: 1.533
C5-C6: 1.528
C6-C7: 1.524
C7-C8: 1.523
C8-N9: 1.463
C2-C10: 1.557
C10-C11: 1.535
C11-C12: 1.526
C12-C13: 1.522
C13-C14: 1.522
C14-C15: 1.531
C15-N16: 1.474
N16-C17: 1.478
C17-C18: 1.538
N9-C3: 1.460
C15-C10: 1.543
C18-C10: 1.553

angle: value (degrees)
O1-C2-C3: 105.7
O1-C2-C10: 110.8
C3-C2-C10: 122.8
C2-C3-C4: 117.4
C2-C3-N9: 110.3
C4-C3-N9: 111.8
C3-C4-C5: 116.4
C4-C5-C6: 112.4
C5-C6-C7: 114.6
C6-C7-C8: 115.0
C7-C8-N9: 111.7
C8-N9-C3: 114.7
C2-C10-C11: 110.4
C2-C10-C15: 112.7

O[C@H]([C@H]1CCCCCN1)[C@]12CCCC[C@@H]1NCC2

bond: length (Å)
O1-C2: 1.423
C2-C3: 1.537
C3-C4: 1.529
C4-C5: 1.528
C5-C6: 1.525
C6-C7: 1.527
C7-C8: 1.531
C8-N9: 1.465
C2-C10: 1.544
C10-C11: 1.536
C11-C12: 1.536
C12-C13: 1.535
C13-C14: 1.536
C14-C15: 1.513
C15-N16: 1.457
N16-C17: 1.477
C17-C18: 1.551
N9-C3: 1.477
C15-C10: 1.529
C18-C10: 1.540

angle: value (degrees)
O1-C2-C3: 109.2
O1-C2-C10: 106.7
C3-C2-C10: 122.2
C2-C3-C4: 115.7
C2-C3-N9: 103.3
C4-C3-N9: 110.1
C3-C4-C5: 112.5
C4-C5-C6: 114.9
C5-C6-C7: 115.1
C6-C7-C8: 112.8
C7-C8-N9: 117.3
C8-N9-C3: 117.7
C2-C10-C11: 107.5
C2-C10-C15: 114.5

O[C@H]([C@H]1CCCCCN1)[C@@]12CCCC[C@H]1NCC2

bond: length (Å)
O1-C2: 1.420
C2-C3: 1.545
C3-C4: 1.535
C4-C5: 1.529
C5-C6: 1.528
C6-C7: 1.524
C7-C8: 1.527
C8-N9: 1.460
C2-C10: 1.553
C10-C11: 1.530
C11-C12: 1.534
C12-C13: 1.533
C13-C14: 1.534
C14-C15: 1.511
C15-N16: 1.461
N16-C17: 1.480
C17-C18: 1.549
N9-C3: 1.466
C15-C10: 1.539
C18-C10: 1.543

angle: value (degrees)
O1-C2-C3: 108.6
O1-C2-C10: 111.2
C3-C2-C10: 113.1
C2-C3-C4: 111.6
C2-C3-N9: 108.9
C4-C3-N9: 115.0
C3-C4-C5: 113.9
C4-C5-C6: 113.2
C5-C6-C7: 115.3
C6-C7-C8: 114.9
C7-C8-N9: 113.9
C8-N9-C3: 117.0
C2-C10-C11: 112.2
C2-C10-C15: 112.7

O[C@H]([C@H]1CCCCCN1)[C@@]12CCCC[C@@H]1NCC2

bond: length (Å)
O1-C2: 1.420
C2-C3: 1.537
C3-C4: 1.524
C4-C5: 1.529
C5-C6: 1.528
C6-C7: 1.530
C7-C8: 1.523
C8-N9: 1.466
C2-C10: 1.532
C10-C11: 1.537
C11-C12: 1.525
C12-C13: 1.539
C13-C14: 1.534
C14-C15: 1.517
C15-N16: 1.463
N16-C17: 1.464
C17-C18: 1.533
N9-C3: 1.472
C15-C10: 1.574
C18-C10: 1.548

angle: value (degrees)
O1-C2-C3: 109.9
O1-C2-C10: 108.3
C3-C2-C10: 118.4
C2-C3-C4: 113.3
C2-C3-N9: 105.3
C4-C3-N9: 112.1
C3-C4-C5: 116.7
C4-C5-C6: 113.1
C5-C6-C7: 114.6
C6-C7-C8: 114.3
C7-C8-N9: 113.6
C8-N9-C3: 114.0
C2-C10-C11: 109.9
C2-C10-C15: 108.0

CC[C@]12N[C@H](NN)S[C@H]1[C@H](Cc1cccc(S(C)(=O)=O)c1)CS2

bond: length (Å)
C1-C2: 1.521
C2-C3: 1.529
C3-N4: 1.471
N4-C5: 1.456
C5-N6: 1.441
N6-N7: 1.426
C5-S8: 1.842
S8-C9: 1.802
C9-C10: 1.527
C10-C11: 1.527
C11-C12: 1.503
C12:C13: 1.397
C13:C14: 1.390
C14:C15: 1.391
C15:C16: 1.389
C16-S17: 1.766
S17-C18: 1.768
S17=O19: 1.434
S17=O20: 1.433
C16:C21: 1.392
C10-C22: 1.522
C22-S23: 1.819
C9-C3: 1.541
C21:C12: 1.392
S23-C3: 1.833

angle: value (degrees)
C1-C2-C3: 115.8
C2-C3-N4: 109.4
C2-C3-C9: 114.2
C2-C3-S23: 111.2
N4-C3-C9: 107.3
N4-C3-S23: 108.8
C9-C3-S23: 105.8
C3-N4-C5: 113.0
N4-C5-N6: 116.2
N4-C5-S8: 108.1
N6-C5-S8: 106.5
C5-N6-N7: 108.4
C5-S8-C9: 92.8
S8-C9-C10: 115.1

CC(=O)[C@H]1CCCS[C@@H]1C(C)=O

bond: length (Å)
C1-C2: 1.501
C2=O3: 1.213
C2-C4: 1.521
C4-C5: 1.534
C5-C6: 1.524
C6-C7: 1.519
C7-S8: 1.807
S8-C9: 1.820
C9-C10: 1.525
C10-C11: 1.502
C10=O12: 1.211
C9-C4: 1.521

angle: value (degrees)
C1-C2-O3: 122.6
C1-C2-C4: 116.7
O3-C2-C4: 120.6
C2-C4-C5: 108.0
C2-C4-C9: 109.6
C5-C4-C9: 111.7
C4-C5-C6: 113.2
C5-C6-C7: 112.1
C6-C7-S8: 112.3
C7-S8-C9: 97.5
S8-C9-C10: 107.4
S8-C9-C4: 111.9
C10-C9-C4: 111.3
C9-C10-C11: 116.9